## Calculated enthalpies of isomers of C15H24N4O (isolated molecules, 298.15 K, ±0.013 eV)

isomer: enthalpy above the lowest of these (eV)
CN(C)[C@H]1c2cn[nH]c2CC[C@]2(C)CC[C@@H]2[C@H]1C(N)=O: 0.200
CN(C)[C@H]1c2cn[nH]c2CC[C@]2(C)CC[C@H]2[C@H]1C(N)=O: 0.123
CN(C)[C@H]1c2cn[nH]c2CC[C@]2(C)CC[C@H]2[C@@H]1C(N)=O: 0.000
CN(C)[C@H]1c2cn[nH]c2CC[C@@]2(C)CC[C@H]2[C@H]1C(N)=O: 0.252